Computed geometry (gas phase, Å, at the energy minimum)

**O[SiH2]OCc1ccncc1, C6H9NO2Si**

19
O[SiH2]OCc1ccncc1
O -1.29 3.76 0.20
Si -0.48 2.84 1.28
O 0.07 1.45 0.63
C -0.79 0.45 0.12
C -0.01 -0.79 -0.24
C -0.68 -1.89 -0.78
C 0.06 -3.02 -1.11
N 1.38 -3.13 -0.94
C 2.00 -2.07 -0.41
C 1.36 -0.89 -0.05
H -0.80 4.17 -0.51
H -1.47 2.55 2.32
H 0.73 3.51 1.78
H -1.31 0.82 -0.77
H -1.55 0.19 0.86
H -1.74 -1.86 -0.95
H -0.44 -3.88 -1.54
H 3.07 -2.16 -0.28
H 1.91 -0.06 0.37

Rotational constants (GHz): 3.971, 0.474, 0.439

**CCO/C=C/Br, C4H7BrO**

13
CCO/C=C/Br
C 0.34 0.55 -2.04
C 0.33 0.38 -0.55
O -0.64 -0.62 -0.23
C -0.80 -0.91 1.07
C -0.14 -0.36 2.10
Br -0.53 -0.91 3.86
H 0.61 -0.39 -2.53
H 1.06 1.31 -2.33
H -0.64 0.86 -2.40
H 1.30 0.06 -0.17
H 0.05 1.31 -0.04
H -1.55 -1.67 1.23
H 0.62 0.40 2.03

Rotational constants (GHz): 14.827, 0.675, 0.651

**O=C(Oc1cnncn1)c1cncnn1, C7H4N6O2**

19
O=C(Oc1cnncn1)c1cncnn1
O -2.74 -0.12 -1.22
C -1.79 0.03 -0.52
O -1.75 -0.55 0.73
C -0.61 -1.16 1.12
C -0.39 -1.35 2.49
N 0.68 -1.99 2.91
N 1.56 -2.45 2.01
C 1.29 -2.24 0.73
N 0.22 -1.62 0.22
C -0.67 0.95 -0.87
C -0.49 1.36 -2.19
N 0.48 2.20 -2.50
C 1.22 2.60 -1.46
N 1.07 2.25 -0.18
N 0.10 1.39 0.12
H -1.08 -0.98 3.23
H 2.02 -2.63 0.03
H -1.14 1.00 -2.98
H 2.03 3.29 -1.66

Rotational constants (GHz): 1.132, 0.470, 0.387